Calculated bonds broken and formed (gas phase, 298.15 K, bond dissociation enthalpies in kJ/mol, from a machine-learned potential, ±2 kJ/mol)

N#CCOCC(F)(F)F + methane, C -> COCC(F)(F)F + acetonitrile, CC#N: ΔH -6 kJ/mol
  broken: O-C in N#CCOCC(F)(F)F 313, C-H in methane, C 438
  formed: O-C in COCC(F)(F)F 354, C-H in acetonitrile, CC#N 403

N#CCOCF + hydrogen fluoride, F -> fluorine, FF + COCC#N: ΔH 487 kJ/mol
  broken: F-C in N#CCOCF 487, F-H in hydrogen fluoride, F 570
  formed: F-F in fluorine, FF 160, C-H in COCC#N 410

N#CCOC[N+](=O)[O-] + hydrogen fluoride, F -> O=[N+]([O-])COCF + hydrogen cyanide, C#N: ΔH 32 kJ/mol
  broken: C-C in N#CCOC[N+](=O)[O-] 479, F-H in hydrogen fluoride, F 570
  formed: C-F in O=[N+]([O-])COCF 489, C-H in hydrogen cyanide, C#N 528

NC(=O)COCC(F)(F)F + chloromethane, CCl -> CC(F)(F)F + NC(=O)COCCl: ΔH -32 kJ/mol
  broken: C-C in NC(=O)COCC(F)(F)F 396, C-Cl in chloromethane, CCl 350
  formed: C-C in CC(F)(F)F 430, C-Cl in NC(=O)COCCl 348

NC(=O)COCC=O + hydrogen bromide, Br -> O=CCOCBr + formamide, NC=O: ΔH 37 kJ/mol
  broken: C-C in NC(=O)COCC=O 354, Br-H in hydrogen bromide, Br 365
  formed: C-Br in O=CCOCBr 289, C-H in formamide, NC=O 393

NC(=O)COCCc1ccccc1 + hydrogen peroxide, OO -> water, O + NC(=O)C(O)OCCc1ccccc1: ΔH -297 kJ/mol
  broken: H-C in NC(=O)COCCc1ccccc1 380, O-O in hydrogen peroxide, OO 210
  formed: H-O in water, O 496, C-O in NC(=O)C(O)OCCc1ccccc1 391

NC(=O)COCS + water, O -> NC(=O)COCO + hydrogen sulfide, S: ΔH 10 kJ/mol
  broken: C-S in NC(=O)COCS 304, O-H in water, O 496
  formed: C-O in NC(=O)COCO 410, S-H in hydrogen sulfide, S 380